Bond strengths, computed (gas phase, 298.15 K, machine-learned potential, ±0.5 kcal/mol)

**C=C(C)CCCC1CO1**

| bond | radicals formed | bond dissociation enthalpy (kcal/mol) |
| --- | --- | --- |
| C-H | [CH]=C(C)CCCC1CO1 + hydrogen atom, [H] | 112.2 |
| C-H | C=C(C)CCCC1[CH]O1 + hydrogen atom, [H] | 103.7 |
| C-H | C=C(C)CCC[C]1CO1 + hydrogen atom, [H] | 102.5 |
| C-C | C=[C]CCCC1CO1 + methyl radical, [CH3] | 99.1 |
| C-H | C=C(C)C[CH]CC1CO1 + hydrogen atom, [H] | 98.9 |
| C-C | C=[C]C + [CH2]CCC1CO1 | 98.4 |
| C-H | C=C(C)CC[CH]C1CO1 + hydrogen atom, [H] | 97.9 |
| C-C | [CH2]CCC(=C)C + [CH]1CO1 | 96.2 |
| C-H | [CH2]C(=C)CCCC1CO1 + hydrogen atom, [H] | 88.2 |
| C-C | [CH2]CC(=C)C + [CH2]C1CO1 | 87.4 |
| C-H | C=C(C)[CH]CCC1CO1 + hydrogen atom, [H] | 87.4 |
| C-C | [CH2]C(=C)C + [CH2]CC1CO1 | 76.4 |

**C=C(C)CCCCC**

| bond | radicals formed | bond dissociation enthalpy (kcal/mol) |
| --- | --- | --- |
| C-H | [CH]=C(C)CCCCC + hydrogen atom, [H] | 111.9 |
| C-H | [CH2]CCCCC(=C)C + hydrogen atom, [H] | 101.4 |
| C-C | C=[C]CCCCC + methyl radical, [CH3] | 99.0 |
| C-H | C=C(C)C[CH]CCC + hydrogen atom, [H] | 98.9 |
| C-H | C=C(C)CC[CH]CC + hydrogen atom, [H] | 98.8 |
| C-H | C=C(C)CCC[CH]C + hydrogen atom, [H] | 98.6 |
| C-C | C=[C]C + [CH2]CCCC | 98.1 |
| C-C | [CH2]CCCC(=C)C + methyl radical, [CH3] | 89.3 |
| C-C | [CH2]CC(=C)C + [CH2]CC | 89.0 |
| C-H | [CH2]C(=C)CCCCC + hydrogen atom, [H] | 88.6 |
| C-C | [CH2]CCC(=C)C + ethyl radical, [CH2]C | 88.4 |
| C-H | C=C(C)[CH]CCCC + hydrogen atom, [H] | 86.8 |
| C-C | [CH2]C(=C)C + [CH2]CCC | 75.8 |

**C=C(C)CCCCOC**

| bond | radicals formed | bond dissociation enthalpy (kcal/mol) |
| --- | --- | --- |
| C-H | [CH]=C(C)CCCCOC + hydrogen atom, [H] | 112.1 |
| C-H | C=C(C)CC[CH]COC + hydrogen atom, [H] | 100.0 |
| C-C | C=[C]CCCCOC + methyl radical, [CH3] | 99.1 |
| C-H | C=C(C)C[CH]CCOC + hydrogen atom, [H] | 99.1 |
| C-C | C=[C]C + [CH2]CCCOC | 98.4 |
| C-H | [CH2]OCCCCC(=C)C + hydrogen atom, [H] | 96.1 |
| C-H | C=C(C)CCC[CH]OC + hydrogen atom, [H] | 95.1 |
| C-C | [CH2]CC(=C)C + [CH2]COC | 90.2 |
| C-H | [CH2]C(=C)CCCCOC + hydrogen atom, [H] | 88.9 |
| C-H | C=C(C)[CH]CCCOC + hydrogen atom, [H] | 87.0 |
| C-C | [CH2]CCC(=C)C + [CH2]OC | 86.6 |
| C-O | [CH2]CCCC(=C)C + methoxy radical, C[O] | 86.1 |
| C-O | C=C(C)CCCC[O] + methyl radical, [CH3] | 83.6 |
| C-C | [CH2]C(=C)C + [CH2]CCOC | 76.3 |

**C=C(C)CCCc1ccc(N)cc1**

| bond | radicals formed | bond dissociation enthalpy (kcal/mol) |
| --- | --- | --- |
| C-H | C=C(C)CCCc1c[c]c(N)cc1 + hydrogen atom, [H] | 112.9 |
| C-H | C=C(C)CCCc1[c]cc(N)cc1 + hydrogen atom, [H] | 112.0 |
| C-H | [CH]=C(C)CCCc1ccc(N)cc1 + hydrogen atom, [H] | 111.8 |
| C-C | [CH2]CCC(=C)C + Nc1cc[c]cc1 | 103.8 |
| C-N | C=C(C)CCCc1cc[c]cc1 + amino radical, [NH2] | 103.7 |
| C-H | C=C(C)C[CH]Cc1ccc(N)cc1 + hydrogen atom, [H] | 99.1 |
| C-C | C=[C]C + [CH2]CCc1ccc(N)cc1 | 98.9 |
| C-C | C=[C]CCCc1ccc(N)cc1 + methyl radical, [CH3] | 98.9 |
| N-H | C=C(C)CCCc1ccc([NH])cc1 + hydrogen atom, [H] | 89.7 |
| C-H | [CH2]C(=C)CCCc1ccc(N)cc1 + hydrogen atom, [H] | 88.6 |
| C-H | C=C(C)CC[CH]c1ccc(N)cc1 + hydrogen atom, [H] | 87.8 |
| C-H | C=C(C)[CH]CCc1ccc(N)cc1 + hydrogen atom, [H] | 87.5 |
| C-C | [CH2]C(=C)C + [CH2]Cc1ccc(N)cc1 | 77.0 |
| C-C | [CH2]CC(=C)C + [CH2]c1ccc(N)cc1 | 76.8 |

**C=CCCCC1CC1**

| bond | radicals formed | bond dissociation enthalpy (kcal/mol) |
| --- | --- | --- |
| C-H | [CH]=CCCCC1CC1 + hydrogen atom, [H] | 111.1 |
| C-H | C=CCCCC1[CH]C1 + hydrogen atom, [H] | 108.7 |
| C-H | C=[C]CCCC1CC1 + hydrogen atom, [H] | 107.6 |
| C-H | C=CCCC[C]1CC1 + hydrogen atom, [H] | 106.1 |
| C-C | vinyl radical, [CH]=C + [CH2]CCC1CC1 | 100.2 |
| C-H | C=CC[CH]CC1CC1 + hydrogen atom, [H] | 99.4 |
| C-C | [CH2]CCC=C + [CH]1CC1 | 98.4 |
| C-H | C=CCC[CH]C1CC1 + hydrogen atom, [H] | 97.1 |
| C-C | [CH2]CC=C + [CH2]C1CC1 | 86.5 |
| C-H | C=C[CH]CCC1CC1 + hydrogen atom, [H] | 85.3 |
| C-C | allyl radical, [CH2]C=C + [CH2]CC1CC1 | 74.6 |

**C=CCCCC=O**

| bond | radicals formed | bond dissociation enthalpy (kcal/mol) |
| --- | --- | --- |
| C-H | [CH]=CCCCC=O + hydrogen atom, [H] | 111.3 |
| C-H | C=[C]CCCC=O + hydrogen atom, [H] | 107.5 |
| C-C | vinyl radical, [CH]=C + [CH2]CCC=O | 100.6 |
| C-H | C=CC[CH]CC=O + hydrogen atom, [H] | 99.7 |
| C-H | C=CCC[CH]C=O + hydrogen atom, [H] | 90.9 |
| C-H | C=CCCC[C]=O + hydrogen atom, [H] | 89.2 |
| C-H | C=C[CH]CCC=O + hydrogen atom, [H] | 85.8 |
| C-C | [CH2]CCC=C + formyl radical, [CH]=O | 84.2 |
| C-C | [CH2]CC=C + [CH2]C=O | 83.3 |
| C-C | allyl radical, [CH2]C=C + [CH2]CC=O | 74.9 |